## Computed enthalpies of isomers (gas phase, 298.15 K)

### C7H8N2OS (±0.5 kcal/mol)

{"isomer": "CC(=O)Nc1ncccc1S", "delta_h_relative_to_the_lowest_isomer_listed_kcal_per_mol": 0.0}
{"isomer": "CSc1ncccc1C(N)=O", "delta_h_relative_to_the_lowest_isomer_listed_kcal_per_mol": 0.3}
{"isomer": "CSc1cnc(C(C)=O)nc1", "delta_h_relative_to_the_lowest_isomer_listed_kcal_per_mol": 20.7}

### C6H7NO (±0.18 kcal/mol)

{"isomer": "N#CC[C@H]1C[C@@H]1C=O", "delta_h_relative_to_the_lowest_isomer_listed_kcal_per_mol": 0.0}
{"isomer": "N#CC[C@H]1C[C@H]1C=O", "delta_h_relative_to_the_lowest_isomer_listed_kcal_per_mol": 0.7}